Proton affinities of CC(=O)CC=C=CO (computed, gas phase, 298.15 K, from a machine-learned potential, ±0.5 kcal/mol):

ion formed	atom	proton affinity (kcal/mol)
CC(=[OH+])CC=C=CO	O	203.1